# Conformers of C[Si](C)(C)/C=C/C(=O)COC(F)(F)F (calculated, gas phase, atoms numbered as in the SMILES, hydrogens last, machine-learned potential, ±0.4 kJ/mol)

{"conformer": "1", "shape": "C1-Si2-C5-C6 -120°; C5-C6-C7-O8 0°; C6-C7-C9-O10 -1°; C7-C9-O10-C11 179°; C9-O10-C11-F12 -180°", "delta_e_kj_per_mol": 0.0}
{"conformer": "2", "shape": "C1-Si2-C5-C6 116°; C5-C6-C7-O8 -6°; C6-C7-C9-O10 -21°; C7-C9-O10-C11 -88°; C9-O10-C11-F12 54°", "delta_e_kj_per_mol": 0.3}
{"conformer": "3", "shape": "C1-Si2-C5-C6 -123°; C5-C6-C7-O8 163°; C6-C7-C9-O10 -43°; C7-C9-O10-C11 -79°; C9-O10-C11-F12 56°", "delta_e_kj_per_mol": 3.2}
{"conformer": "4", "shape": "C1-Si2-C5-C6 -123°; C5-C6-C7-O8 179°; C6-C7-C9-O10 178°; C7-C9-O10-C11 97°; C9-O10-C11-F12 -173°", "delta_e_kj_per_mol": 4.7}
{"conformer": "5", "shape": "C1-Si2-C5-C6 -122°; C5-C6-C7-O8 -1°; C6-C7-C9-O10 177°; C7-C9-O10-C11 97°; C9-O10-C11-F12 67°", "delta_e_kj_per_mol": 5.3}